Bonds broken and formed, calculated (gas phase, 298.15 K, bond dissociation enthalpies in kcal/mol, machine-learned potential, ±0.5 kcal/mol)

O=[N+]([O-])CCC(Br)OC(F)(F)F + [H][H] → Br + O=[N+]([O-])CCCOC(F)(F)F
Broken: Br-C in O=[N+]([O-])CCC(Br)OC(F)(F)F 67.5, H-H in [H][H] 104.1
Formed: Br-H in Br 87.2, C-H in O=[N+]([O-])CCCOC(F)(F)F 99.4
ΔH = 171.6 - 186.6 = -15.0 kcal/mol

COCC(=O)C=CCC(=O)O + BrBr → O=C(O)CC=CBr + COCC(=O)Br
Broken: C-C in COCC(=O)C=CCC(=O)O 95.9, Br-Br in BrBr 46.0
Formed: C-Br in O=C(O)CC=CBr 81.3, C-Br in COCC(=O)Br 69.3
ΔH = 141.9 - 150.6 = -8.7 kcal/mol

FC(F)(F)c1ccc[nH]1 + O → Oc1ccc(C(F)(F)F)[nH]1 + [H][H]
Broken: C-H in FC(F)(F)c1ccc[nH]1 119.9, O-H in O 118.6
Formed: C-O in Oc1ccc(C(F)(F)F)[nH]1 115.8, H-H in [H][H] 104.1
ΔH = 238.5 - 219.9 = 18.6 kcal/mol